Acidities, computed (gas phase, 298.15 K, machine-learned potential, ±0.5 kcal/mol):

Nc1ccc(C=CBr)cc1:

ion formed	atom	deprotonation enthalpy (kcal/mol)
[NH-]c1ccc(C=CBr)cc1	N	355.3

Nc1ccc(C=CC2CC2)cc1:

ion formed	atom	deprotonation enthalpy (kcal/mol)
[NH-]c1ccc(C=CC2CC2)cc1	N	360.8

Nc1ccc(C=CC=O)cc1:

ion formed	atom	deprotonation enthalpy (kcal/mol)
[NH-]c1ccc(C=CC=O)cc1	N	345.3

Nc1ccc(C=CO)cc1:

ion formed	atom	deprotonation enthalpy (kcal/mol)
Nc1ccc(C=C[O-])cc1	O	345.5
[NH-]c1ccc(C=CO)cc1	N	360.6

Nc1ccc(C=C[N+](=O)[O-])cc1:

ion formed	atom	deprotonation enthalpy (kcal/mol)
[NH-]c1ccc(C=C[N+](=O)[O-])cc1	N	340.4

O=C(C=CC1CC1)OO:

ion formed	atom	deprotonation enthalpy (kcal/mol)
O=C(C=CC1CC1)O[O-]	O	357.9

O=C(O)C=CB(O)O:

ion formed	atom	deprotonation enthalpy (kcal/mol)
O=C(O)C=CB([O-])O	O	351.4

O=C(O)C=CCCl:

ion formed	atom	deprotonation enthalpy (kcal/mol)
O=C([O-])C=CCCl	O	338.2

O=C(O)C=CCO:

ion formed	atom	deprotonation enthalpy (kcal/mol)
O=C([O-])C=CCO	O	334.4

O=C(O)C=CCc1ccccc1:

ion formed	atom	deprotonation enthalpy (kcal/mol)
O=C([O-])C=CCc1ccccc1	O	341.3

O=C(O)C=CS:

ion formed	atom	deprotonation enthalpy (kcal/mol)
O=C(O)C=C[S-]	S	322.9